## Computed bond dissociation enthalpy by substituent (isolated molecules, 298.15 K, ±1.8 kJ/mol)

| substituent | molecule | product | bond dissociation enthalpy (kJ/mol) |
| --- | --- | --- | --- |
| formyl | NCCSCC=O | NCC[S] + [CH2]C=O | 276.2 |
| bromo | NCCSCBr | NCC[S] + [CH2]Br | 305.0 |
| mercapto | NCCSCS | NCC[S] + [CH2]S | 282.1 |
| H | CSCCN | [CH3] + NCC[S] | 306.6 |
| nitro | NCCSC[N+](=O)[O-] | NCC[S] + [CH2][N+](=O)[O-] | 305.5 |
| amino | NCCSCN | NCC[S] + [CH2]N | 280.8 |
| trifluoromethyl | NCCSCC(F)(F)F | NCC[S] + [CH2]C(F)(F)F | 311.0 |
| methoxy | COCSCCN | [CH2]OC + NCC[S] | 299.6 |
| methoxycarbonyl | COC(=O)CSCCN | [CH2]C(=O)OC + NCC[S] | 285.1 |
| chloro | NCCSCCl | NCC[S] + [CH2]Cl | 298.4 |
| acetoxy | CC(=O)OCSCCN | [CH2]OC(C)=O + NCC[S] | 305.4 |
| hydroxymethyl | NCCSCCO | NCC[S] + [CH2]CO | 313.9 |